Deprotonation enthalpies (computed, gas phase, 298.15 K, ±0.4 kcal/mol):

**CCC(=O)C1CC1**

| ion formed | atom | deprotonation enthalpy (kcal/mol) |
| --- | --- | --- |
| C[CH-]C(=O)C1CC1 | C | 367.5 |
| CCC(=O)[C-]1CC1 | C | 380.9 |

**N=CCO**

| ion formed | atom | deprotonation enthalpy (kcal/mol) |
| --- | --- | --- |
| N=CC[O-] | O | 366.1 |

**CCCC(O)CF**

| ion formed | atom | deprotonation enthalpy (kcal/mol) |
| --- | --- | --- |
| CCCC([O-])CF | O | 368.0 |

**CC(=O)C=C=CCF**

| ion formed | atom | deprotonation enthalpy (kcal/mol) |
| --- | --- | --- |
| [CH2-]C(=O)C=C=CCF | C | 359.9 |

**CCOC1CCCCN1**

| ion formed | atom | deprotonation enthalpy (kcal/mol) |
| --- | --- | --- |
| CCOC1CCCC[N-]1 | N | 383.7 |